**Electron affinities of radicals (computed, isolated molecules, 298.15 K, machine-learned potential, ±2 kJ/mol)**

radical: anion; electron affinity (kJ/mol)
[CH2]C(=O)OCOC(=O)C(O)F: [CH2-]C(=O)OCOC(=O)C(O)F; 234.8
CC(=O)OCOC(=O)[C](O)F: CC(=O)OCOC(=O)[C-](O)F; 158.8
CC(=O)OCOC(=O)C([O])F: CC(=O)OCOC(=O)C([O-])F; 324.1
[CH2]C(=O)OCOC(=O)C(O)O: [CH2-]C(=O)OCOC(=O)C(O)O; 263.2
CC(=O)OCOC(=O)[C](O)O: CC(=O)OCOC(=O)[C-](O)O; 122.6
CC(=O)OCOC(=O)C([O])O: CC(=O)OCOC(=O)C([O-])O; 299.5
[CH2]C(=O)OCOC(=O)C(O)OC(C)=O: [CH2-]C(=O)OCOC(=O)C(O)OC(C)=O; 239.7
CC(=O)OCOC(=O)[C](O)OC(C)=O: CC(=O)OCOC(=O)[C-](O)OC(C)=O; 161.9
[CH2]C(=O)OC(O)C(=O)OCOC(C)=O: [CH2-]C(=O)OC(O)C(=O)OCOC(C)=O; 239.8
[CH2]C(=O)OCOC(=O)C(O)S(C)(=O)=O: [CH2-]C(=O)OCOC(=O)C(O)S(C)(=O)=O; 288.0
CC(=O)OCOC(=O)[C](O)S(C)(=O)=O: CC(=O)OCOC(=O)[C-](O)S(C)(=O)=O; 258.5
[CH2]S(=O)(=O)C(O)C(=O)OCOC(C)=O: [CH2-]S(=O)(=O)C(O)C(=O)OCOC(C)=O; 283.9
CC(C)(C)[C](O)C(=O)OCC(N)=O: CC(C)(C)[C-](O)C(=O)OCC(N)=O; 169.7
CC(C)(C)C([O])C(=O)OCC(N)=O: CC(C)(C)C([O-])C(=O)OCC(N)=O; 326.3
CC(C)(C)C(O)C(=O)O[CH]C(N)=O: CC(C)(C)C(O)C(=O)O[CH-]C(N)=O; 187.2
CC(C)(C)C(O)C(=O)OCC([NH])=O: CC(C)(C)C(O)C(=O)OCC([NH-])=O; 334.9
CC(C)(C)[C](O)C(=O)OCCO: CC(C)(C)[C-](O)C(=O)OCCO; 156.8
CC(C)(C)C([O])C(=O)OCCO: CC(C)(C)C([O-])C(=O)OCCO; 295.1
CC(C)(C)C(O)C(=O)OCC[O]: CC(C)(C)C(O)C(=O)OCC[O-]; 248.7
CC(C)(C)[C](O)C(=O)OCCc1ccccc1: CC(C)(C)[C-](O)C(=O)OCCc1ccccc1; 122.8
CC(C)(C)C([O])C(=O)OCCc1ccccc1: CC(C)(C)C([O-])C(=O)OCCc1ccccc1; 265.0
CC(C)(C)[C](O)C(=O)OCN: CC(C)(C)[C-](O)C(=O)OCN; 133.6
CC(C)(C)C([O])C(=O)OCN: CC(C)(C)C([O-])C(=O)OCN; 239.0